## Calculated conformers (gas phase, atoms numbered as in the SMILES, hydrogens last, ±0.4 kJ/mol)

### CC(=O)N[C@@H](CC(N)=O)C(=O)O

| conformer | shape | relative energy (kJ/mol) |
| --- | --- | --- |
| 1 | C1-C2-N4-C5 174°; C2-N4-C5-C6 69°; N4-C5-C6-C7 -147°; C5-C6-C7-N8 114°; C6-C7-N8-H20 -172°; hydrogen bond O12-H···O9 1.69 Å | 0.00 |
| 2 | C1-C2-N4-C5 -166°; C2-N4-C5-C6 161°; N4-C5-C6-C7 -52°; C5-C6-C7-N8 -115°; C6-C7-N8-H20 -4°; hydrogen bond N4-H···O9 1.98 Å; hydrogen bond O12-H···O3 1.66 Å | 9.26 |
| 3 | C1-C2-N4-C5 177°; C2-N4-C5-C6 73°; N4-C5-C6-C7 63°; C5-C6-C7-N8 -152°; C6-C7-N8-H20 6° | 13.43 |
| 4 | C1-C2-N4-C5 -172°; C2-N4-C5-C6 158°; N4-C5-C6-C7 -160°; C5-C6-C7-N8 -90°; C6-C7-N8-H20 17°; hydrogen bond N8-H···O11 2.09 Å; hydrogen bond O12-H···O3 1.71 Å | 14.94 |
| 5 | C1-C2-N4-C5 168°; C2-N4-C5-C6 126°; N4-C5-C6-C7 65°; C5-C6-C7-N8 177°; C6-C7-N8-H20 -6° | 17.28 |

### CC(C)CSSCOc1ccccc1

| conformer | shape | relative energy (kJ/mol) |
| --- | --- | --- |
| 1 | C1-C2-C4-S5 -64°; C2-C4-S5-S6 -58°; C4-S5-S6-C7 -83°; S5-S6-C7-O8 63°; S6-C7-O8-C9 68° | 0.00 |
| 2 | C1-C2-C4-S5 -67°; C2-C4-S5-S6 -61°; C4-S5-S6-C7 -84°; S5-S6-C7-O8 63°; S6-C7-O8-C9 68° | 0.03 |
| 3 | C1-C2-C4-S5 -173°; C2-C4-S5-S6 106°; C4-S5-S6-C7 -88°; S5-S6-C7-O8 68°; S6-C7-O8-C9 68° | 5.28 |
| 4 | C1-C2-C4-S5 174°; C2-C4-S5-S6 86°; C4-S5-S6-C7 84°; S5-S6-C7-O8 -67°; S6-C7-O8-C9 -66° | 6.23 |
| 5 | C1-C2-C4-S5 -63°; C2-C4-S5-S6 -62°; C4-S5-S6-C7 -84°; S5-S6-C7-O8 74°; S6-C7-O8-C9 -179° | 9.50 |

### CC(=O)N[C@@]12CCC[C@@H]1CCN2[Si](C)(C)C

| conformer | shape | relative energy (kJ/mol) |
| --- | --- | --- |
| 1 | C1-C2-N4-C5 -179°; C2-N4-C5-C6 -59°; C11-N12-Si13-C14 -77° | 0.00 |
| 2 | C1-C2-N4-C5 -179°; C2-N4-C5-C6 -63°; C11-N12-Si13-C14 -98° | 1.16 |
| 3 | C1-C2-N4-C5 -177°; C2-N4-C5-C6 -171°; C11-N12-Si13-C14 -48° | 5.10 |
| 4 | C1-C2-N4-C5 -176°; C2-N4-C5-C6 -55°; C11-N12-Si13-C14 74° | 6.67 |

### c1cc2c(CC3CCC3)cncc2nn1

| conformer | shape | relative energy (kJ/mol) |
| --- | --- | --- |
| 1 | C3-C4-C5-C6 78°; C4-C5-C6-C7 69° | 0.00 |
| 2 | C3-C4-C5-C6 -76°; C4-C5-C6-C7 -73° | 2.87 |
| 3 | C3-C4-C5-C6 87°; C4-C5-C6-C7 -49° | 2.90 |
| 4 | C3-C4-C5-C6 92°; C4-C5-C6-C7 -176° | 3.23 |
| 5 | C3-C4-C5-C6 -176°; C4-C5-C6-C7 70° | 4.20 |